Computed positions (pm) and forces (nN, ±0.014), a distorted molecule. Atoms in the order of the SMILES, hydrogens last

## C(=C\[C@H]1C[C@H]1c1cccs1)/c1cccs1

Energy above the relaxed shape: 84 zJ

atom x y z Fx Fy Fz
C1 175.2 -52.1 3.9 0.892 -0.275 0.907
C2 52.8 -68.6 -44.2 -0.018 -0.108 -3.627
C3 29.8 -76.0 -190.8 -3.405 0.166 -0.577
C4 -89.4 -159.0 -243.1 2.262 1.218 -1.353
C5 -102.3 -8.4 -252.6 2.892 -3.252 0.735
C6 -194.4 58.3 -162.6 -0.363 -0.399 -1.667
C7 -170.6 167.2 -89.9 -0.113 3.852 4.431
C8 -286.1 216.7 -14.2 0.076 -3.889 -4.240
C9 -395.5 141.0 -50.1 -1.670 1.289 1.931
S10 -359.8 14.6 -156.7 -0.401 -0.556 -0.244
C11 207.4 -47.6 144.5 -2.454 0.211 0.518
C12 328.6 -33.3 202.2 1.481 -0.144 -1.450
C13 330.3 -29.6 340.7 -1.966 -0.037 2.955
C14 201.7 -38.8 391.6 0.545 -0.065 0.765
S15 81.3 -52.5 268.1 1.827 0.045 -0.164
H16 259.2 -47.5 -64.9 -0.098 0.175 0.119
H17 -35.8 -79.6 13.2 -0.672 0.049 1.261
H18 113.3 -72.9 -259.0 0.323 0.146 0.368
H19 -147.7 -209.6 -170.7 -0.766 -0.599 0.863
H20 -68.8 -213.6 -335.6 -0.443 0.248 0.640
H21 -83.8 29.2 -351.5 -0.314 0.666 -0.254
H22 -73.7 214.0 -72.1 -0.162 -0.572 -0.718
H23 -292.0 300.2 47.7 0.265 1.821 1.482
H24 -499.5 152.8 -13.4 1.507 -0.182 -0.514
H25 416.0 -28.7 141.9 0.934 0.118 -0.551
H26 416.7 -21.1 406.3 -0.251 -0.025 -0.584
H27 173.8 -41.4 497.6 0.093 0.096 -1.034